House of single atoms of B and N, B8N8, computed

Start (Å):
N -3.50 0.06 -0.02
B -1.76 0.05 0.04
N -0.22 -0.01 -0.05
B 1.37 0.01 -0.07
N 2.96 -0.09 -0.01
B 3.64 1.15 0.04
N 3.42 2.89 0.02
B 3.51 4.48 -0.08
N 2.40 5.84 0.03
B 1.25 6.79 -0.03
N 0.08 8.03 -0.14
B -1.10 7.15 -0.01
N -2.16 6.09 0.04
B -3.22 4.77 -0.06
N -3.53 3.29 -0.01
B -3.57 1.69 -0.01

Relaxed: B8N8
Energy released: 2495 kJ/mol, ±2%


Spiral of single atoms of C, C29

Start (Å):
C (-0.27, 0.65, -0.09); C (-1.09, -0.05, 0.05); C (-0.78, -1.00, 0.04); C (0.07, -1.48, -0.02); C (0.92, -1.24, -0.05); C (1.83, -0.56, -0.11); C (1.95, 0.54, -0.00); C (1.67, 1.40, 0.09); C (1.00, 2.10, 0.08); C (0.02, 2.49, 0.01); C (-1.03, 2.43, -0.03); C (-1.96, 1.97, -0.05); C (-2.56, 1.07, 0.08); C (-3.01, 0.32, -0.08); C (-2.95, -0.80, -0.03); C (-2.60, -1.83, 0.02); C (-2.07, -2.63, 0.01); C (-1.14, -3.07, 0.03); C (-0.13, -3.42, -0.10); C (0.84, -3.40, -0.04); C (1.90, -3.11, -0.01); C (2.70, -2.56, -0.02); C (3.35, -1.79, 0.00); C (3.86, -0.96, 0.05); C (4.00, 0.10, 0.02); C (3.86, 1.17, 0.02); C (3.50, 2.16, -0.07); C (2.96, 3.02, 0.04); C (2.21, 3.87, 0.02)

Relaxed: C29
Energy released: 156.6 eV, ±2%


Spring of single atoms of S, S25

Start (Å):
S (3.01, 0.03, -0.02); S (2.31, 1.75, 0.48); S (0.72, 2.87, 0.80); S (-1.13, 2.85, 1.15); S (-2.50, 1.52, 1.63); S (-2.90, -0.18, 2.03); S (-2.14, -1.92, 2.38); S (-0.60, -2.94, 2.77); S (1.30, -2.70, 3.15); S (2.64, -1.21, 3.58); S (2.90, 0.48, 4.03); S (2.03, 2.14, 4.47); S (0.40, 2.85, 4.68); S (-1.56, 2.55, 5.22); S (-2.77, 1.21, 5.58); S (-2.86, -0.77, 5.89); S (-1.94, -2.33, 6.37); S (-0.06, -2.96, 6.87); S (1.69, -2.53, 7.15); S (2.73, -0.81, 7.60); S (2.78, 1.02, 7.97); S (1.69, 2.51, 8.29); S (-0.25, 2.90, 8.66); S (-1.86, 2.22, 9.15); S (-2.94, 0.67, 9.46)

Relaxed: S8, 2 S5, S3 and 2 S2
Energy released: 2133 kJ/mol, ±2%

Relaxed positions (Å):
S 1.86 -0.03 2.10
S 3.00 1.44 1.48
S 1.65 3.21 1.67
S -0.16 2.65 1.31
S -2.07 -0.10 1.98
S -3.39 -1.68 2.19
S -2.06 -3.21 2.22
S -0.48 -2.33 3.42
S -1.26 -0.51 3.83
S 2.08 0.07 4.29
S 3.81 0.91 4.60
S 3.37 3.09 4.61
S 1.56 3.22 3.88
S -2.18 2.85 4.39
S -3.52 1.87 5.30
S -2.99 -1.62 6.97
S -2.97 -3.22 5.96
S 0.44 -5.02 6.47
S 1.05 -3.22 6.33
S 0.52 -2.02 7.73
S 1.63 1.27 7.70
S 1.90 3.19 8.27
S 0.48 4.11 7.09
S -1.03 3.07 8.05
S -0.53 1.20 7.48

Heated to 2200 K, 1.5 ps at each temperature: 2 S5, S4, S3 and 4 S2


Wheel of single atoms of Br and K, K13Br13

Start (Å):
K (7.56, 2.75, 0.08); Br (6.29, 5.05, -0.06); K (4.11, 7.01, -0.03); Br (1.44, 7.86, -0.07); K (-1.39, 7.79, 0.01); Br (-4.13, 7.17, -0.02); K (-6.20, 5.08, 0.00); Br (-7.46, 2.73, 0.04); K (-8.18, 0.07, 0.10); Br (-7.44, -2.75, 0.02); K (-6.11, -5.13, 0.08); Br (-4.04, -7.05, -0.01); K (-1.45, -7.85, 0.04); Br (1.31, -7.84, 0.02); K (4.13, -7.15, -0.02); Br (6.16, -5.04, -0.06); K (7.50, -2.71, 0.02); Br (-5.52, -0.04, 0.05); K (-2.60, 0.07, -0.06); Br (0.05, -0.05, 0.09); K (2.79, -0.06, 0.04); Br (5.45, -0.05, -0.08); K (-0.13, -5.50, -0.01); Br (-0.03, -2.74, -0.05); K (0.01, 2.76, 0.04); Br (0.02, 5.31, 0.02)

Relaxed: K13Br13
Energy released: 314 kcal/mol, ±2%

Relaxed positions (Å):
K 3.34 3.60 1.25
Br 1.70 5.04 3.54
K 0.96 7.12 1.37
Br 2.51 5.75 -0.92
K -0.12 4.17 -1.61
Br -2.71 2.60 -2.46
K -4.16 3.94 -0.14
Br -3.48 1.75 1.98
K -4.86 -0.96 2.77
Br -6.13 -3.46 3.92
K -4.73 -5.06 1.76
Br -2.87 -6.96 0.10
K -0.87 -8.56 -1.46
Br 0.50 -6.27 -2.86
K 2.21 -3.75 -3.42
Br 4.71 -2.15 -2.52
K 6.89 -0.39 -1.40
Br -3.51 -2.48 0.36
K -1.90 0.18 -0.56
Br 0.73 1.83 0.45
K 2.71 -0.36 -0.69
Br 5.22 1.17 0.53
K -1.58 -4.36 -1.26
Br 0.23 -1.87 -1.94
K -0.85 3.42 2.70
Br -1.78 5.77 0.69

Heated to 2200 K, 1.5 ps at each temperature: K12Br12 and KBr